**Reaction enthalpies from bond strengths, computed (isolated molecules, 298.15 K, bond dissociation enthalpies in kJ/mol, from a machine-learned potential, ±2 kJ/mol)**

CN(CN)C(=O)CBr + Br (hydrogen bromide) → BrCBr + CN(C=O)CN; broken C-C in CN(CN)C(=O)CBr 347.1, Br-H in Br (hydrogen bromide) 364.7; formed C-Br in BrCBr 274.0, C-H in CN(C=O)CN 394.0; ΔH 711.8 - 668.0 = 43.8 kJ/mol

CN(CN)C(=O)CC(F)(F)F + C (methane) → CF (fluoromethane) + CN(CN)C(=O)CC(F)F; broken F-C in CN(CN)C(=O)CC(F)(F)F 530.3, C-H in C (methane) 438.0; formed F-C in CF (fluoromethane) 461.5, C-H in CN(CN)C(=O)CC(F)F 430.7; ΔH 968.3 - 892.2 = 76.1 kJ/mol